## Computed isomers (gas phase, 298.15 K, machine-learned potential, ±1 kJ/mol)

### C10H15F3OSi

isomer: relative enthalpy (kJ/mol)
C[Si](C)(C)/C=C/C=C\C=C\OC(F)(F)F: 7.3
C[Si](C)(C)/C=C/C=C\C=C/OC(F)(F)F: 6.3
C[Si](C)(C)/C=C/C=C/C=C\OC(F)(F)F: 0.0
C[Si](C)(C)/C=C/C=C/C=C/OC(F)(F)F: 6.2

### C9H10O3

C#CCCC(=O)/C=C(\O)[C@H]1CO1: 0.0
C#CCCC(=O)/C=C(/O)[C@H]1CO1: 23.9